Proton affinities of CS(=O)(=O)C1CCC(=O)C(Cc2ccccc2)C1 (computed, isolated molecules, 298.15 K, machine-learned potential, ±3 kJ/mol)

ion formed	atom	proton affinity (kJ/mol)
CS(=O)(=O)C1CCC(=[OH+])C(Cc2ccccc2)C1	O	876
CS(=O)(=[OH+])C1CCC(=O)C(Cc2ccccc2)C1	O	828